Vibrations, computed (gas phase, harmonic):

COC(=O)CBCO, C4H9BO3:

Harmonic vibrations (cm^-1): 42, 91, 129, 155, 173, 194, 225, 313, 428, 518, 538, 606, 639, 708, 782, 842, 882, 947, 997, 1042, 1100, 1133, 1186, 1199, 1212, 1226, 1247, 1323, 1344, 1420, 1457, 1463, 1482, 1497, 1508, 1753, 2619, 2935, 3021, 3045, 3070, 3154, 3154, 3186, 3728
Zero-point energy: 85.4 kcal/mol
Entropy at 298.15 K (vibrations below 60 cm^-1 counted as 60): 396.1 J/(mol K)
Rotational constants (GHz): 4.371, 1.163, 1.014

OCc1ccc(-c2ccccc2)o1, C11H10O2:

Harmonic vibrations (cm^-1): 24, 56, 93, 120, 149, 245, 281, 308, 350, 405, 426, 465, 499, 624, 634, 670, 690, 701, 755, 773, 804, 853, 862, 929, 934, 958, 988, 992, 1004, 1016, 1040, 1047, 1054, 1088, 1102, 1174, 1195, 1202, 1238, 1272, 1315, 1318, 1357, 1368, 1400, 1420, 1484, 1502, 1524, 1596, 1630, 1648, 1662, 3028, 3130, 3182, 3188, 3198, 3207, 3213, 3257, 3270, 3838
Zero-point energy: 115.4 kcal/mol
Entropy at 298.15 K (vibrations below 60 cm^-1 counted as 60): 436.4 J/(mol K)
Rotational constants (GHz): 2.076, 0.426, 0.363

COCC[C@H](CN)c1ccncc1, C10H16N2O:

Harmonic vibrations (cm^-1): 30, 39, 84, 98, 110, 118, 192, 211, 241, 258, 290, 294, 316, 389, 406, 476, 545, 577, 654, 678, 750, 772, 828, 849, 875, 891, 901, 951, 978, 984, 1005, 1009, 1045, 1087, 1091, 1103, 1114, 1138, 1170, 1180, 1187, 1204, 1232, 1244, 1251, 1269, 1275, 1315, 1346, 1361, 1385, 1407, 1422, 1427, 1449, 1482, 1488, 1500, 1509, 1513, 1529, 1531, 1605, 1646, 1659, 2979, 2992, 2994, 3013, 3048, 3051, 3059, 3073, 3105, 3137, 3167, 3169, 3187, 3202, 3508, 3593
Zero-point energy: 159.0 kcal/mol
Entropy at 298.15 K (vibrations below 60 cm^-1 counted as 60): 480.2 J/(mol K)
Rotational constants (GHz): 0.913, 0.609, 0.440

OCNNc1cccnn1, C5H8N4O:

Harmonic vibrations (cm^-1): 55, 77, 103, 189, 238, 323, 360, 386, 455, 529, 557, 633, 653, 728, 762, 826, 840, 908, 938, 976, 1008, 1032, 1048, 1060, 1105, 1124, 1174, 1204, 1218, 1283, 1334, 1391, 1398, 1417, 1475, 1482, 1503, 1553, 1612, 1638, 3070, 3139, 3196, 3211, 3235, 3482, 3529, 3842
Zero-point energy: 90.5 kcal/mol
Entropy at 298.15 K (vibrations below 60 cm^-1 counted as 60): 394.6 J/(mol K)
Rotational constants (GHz): 4.320, 0.664, 0.589

COc1ccc([N+](=O)[O-])s1, C5H5NO3S:

Harmonic vibrations (cm^-1): 77, 88, 138, 157, 223, 254, 306, 351, 440, 496, 498, 585, 618, 744, 751, 755, 789, 826, 905, 1036, 1056, 1162, 1183, 1214, 1254, 1266, 1381, 1391, 1462, 1504, 1514, 1521, 1570, 1598, 3036, 3112, 3178, 3240, 3252
Zero-point energy: 64.2 kcal/mol
Entropy at 298.15 K (vibrations below 60 cm^-1 counted as 60): 397.6 J/(mol K)
Rotational constants (GHz): 3.527, 0.681, 0.573

CN(C)[C@]1(C)CCC[C@H]1B(O)O, C8H18BNO2:

Harmonic vibrations (cm^-1): 48, 91, 108, 144, 156, 210, 222, 232, 257, 290, 309, 341, 371, 394, 432, 453, 498, 515, 542, 562, 610, 656, 719, 802, 838, 877, 891, 908, 926, 958, 1001, 1021, 1027, 1048, 1058, 1067, 1090, 1118, 1139, 1154, 1175, 1200, 1215, 1236, 1258, 1262, 1298, 1303, 1308, 1336, 1343, 1351, 1406, 1417, 1446, 1448, 1475, 1490, 1496, 1501, 1505, 1512, 1517, 1524, 1526, 1531, 2975, 2986, 3016, 3039, 3046, 3050, 3066, 3082, 3091, 3095, 3096, 3115, 3122, 3129, 3146, 3153, 3526, 3892
Zero-point energy: 168.4 kcal/mol
Entropy at 298.15 K (vibrations below 60 cm^-1 counted as 60): 459.2 J/(mol K)
Rotational constants (GHz): 1.127, 0.879, 0.631